Calculated forces (±0.009 eV/Å), one bond to hydrogen stretched or pressed. Atoms in the order of the SMILES, hydrogens last

molecule,bond,relaxed length (Å),length (Å),"force on H, away from its neighbour (eV/Å)",energy above the relaxed shape (eV)
C=CCC=C=CCc1ccc(Cl)cc1,C13–H26,1.080,1.295,-4.218,0.554